Distorted molecules: calculated positions (Å) and forces (eV/Å, ±0.009); atoms in the order of the SMILES, hydrogens last

CC(=O)O/C=C/C=C/C=C/S(C)(=O)=O

Energy above the relaxed shape: 2.313 eV

C1: at (3.328, -3.127, 4.351); force (0.041, -2.947, 2.545)
C2: at (2.915, -1.952, 3.723); force (3.471, 8.680, 2.735)
O3: at (3.363, -0.782, 4.049); force (-1.526, -4.092, -1.107)
O4: at (2.054, -2.093, 2.805); force (-2.968, -2.476, -3.000)
C5: at (1.507, -1.077, 2.126); force (-1.367, 4.452, -1.810)
C6: at (0.587, -1.158, 1.045); force (5.076, 4.931, 5.520)
C7: at (0.077, -0.020, 0.378); force (2.543, 1.853, 3.604)
C8: at (-0.800, -0.115, -0.552); force (-3.045, 0.894, -3.507)
C9: at (-1.393, 1.067, -1.225); force (3.280, 0.482, 2.511)
C10: at (-2.143, 1.033, -2.268); force (-2.134, -1.053, -1.938)
S11: at (-2.812, 2.443, -2.944); force (-1.006, 5.222, 0.730)
C12: at (-2.182, 2.538, -4.593); force (1.776, 1.256, 1.624)
O13: at (-2.303, 3.659, -2.201); force (-0.840, -3.215, -1.652)
O14: at (-4.251, 2.314, -3.085); force (0.939, -0.494, 0.377)
H15: at (3.563, -3.829, 3.600); force (0.363, -1.080, -0.749)
H16: at (4.155, -3.040, 5.057); force (-0.179, 0.434, -0.366)
H17: at (2.472, -3.557, 4.916); force (0.415, 0.187, -0.364)
H18: at (1.861, -0.031, 2.516); force (-0.722, -2.154, -0.814)
H19: at (0.349, -2.024, 0.765); force (-2.106, -6.880, -2.393)
H20: at (0.398, 0.968, 0.785); force (-0.313, -0.753, -0.515)
H21: at (-1.071, -1.091, -0.924); force (-0.287, -0.135, -0.074)
H22: at (-1.039, 2.089, -0.966); force (-0.249, -0.846, 0.366)
H23: at (-2.602, 0.152, -2.661); force (-0.047, -0.585, -0.268)
H24: at (-2.563, 3.434, -5.084); force (-0.047, -0.185, 0.233)
H25: at (-2.425, 1.654, -5.069); force (-0.637, -1.678, -1.205)
H26: at (-1.090, 2.582, -4.431); force (-0.435, 0.181, -0.483)

C=CCCN(C)C(C)=O

Energy above the relaxed shape: 0.945 eV

C1: at (0.006, 2.539, -0.667); force (-0.018, 0.026, 0.032)
C2: at (-0.643, 1.508, -1.206); force (0.002, -0.019, 0.028)
C3: at (-1.734, 0.756, -0.511); force (-0.027, 0.012, 0.007)
C4: at (-1.404, -0.732, -0.368); force (-0.093, 0.030, -0.033)
N5: at (-0.137, -0.963, 0.300); force (-0.050, 0.294, 0.597)
C6: at (-0.054, -0.572, 1.692); force (0.595, 3.167, -0.153)
C7: at (0.968, -1.212, -0.466); force (0.209, -0.014, -0.112)
C8: at (2.293, -1.289, 0.255); force (0.024, 0.019, -0.009)
O9: at (0.896, -1.383, -1.674); force (-0.033, -0.002, 0.086)
H10: at (-0.248, 2.905, 0.321); force (0.006, -0.009, -0.026)
H11: at (0.795, 3.050, -1.197); force (0.014, 0.004, -0.016)
H12: at (-0.360, 1.151, -2.189); force (0.008, -0.004, -0.020)
H13: at (-2.666, 0.833, -1.076); force (0.012, -0.004, 0.005)
H14: at (-1.916, 1.202, 0.470); force (0.008, -0.015, -0.018)
H15: at (-1.334, -1.198, -1.348); force (-0.002, 0.007, 0.019)
H16: at (-2.191, -1.231, 0.201); force (0.016, 0.002, -0.014)
H17: at (0.721, -1.131, 2.206); force (0.108, 0.325, -0.004)
H18: at (0.203, 0.816, 1.846); force (-0.761, -4.141, -0.362)
H19: at (-1.006, -0.799, 2.170); force (0.025, 0.334, -0.005)
H20: at (2.512, -0.359, 0.780); force (-0.027, -0.008, -0.009)
H21: at (3.059, -1.474, -0.490); force (-0.009, -0.004, 0.006)
H22: at (2.300, -2.097, 0.986); force (-0.008, -0.001, 0.000)

O=C(Cc1ccc([N+](=O)[O-])cc1)/N=C/[N+](=O)[O-]

Energy above the relaxed shape: 10.264 eV

O1: at (0.725, 1.768, 3.128); force (0.496, -1.737, -5.135)
C2: at (1.029, 1.202, 2.046); force (1.854, 0.963, 5.726)
C3: at (1.339, 1.770, 0.619); force (1.729, -3.167, 2.486)
C4: at (0.418, 1.171, -0.336); force (0.798, -3.516, -2.187)
C5: at (-1.027, 1.323, -0.379); force (5.338, 8.154, 9.141)
C6: at (-1.926, 0.972, -1.166); force (4.610, -4.423, -3.186)
C7: at (-1.239, 0.024, -1.903); force (-10.878, -1.004, -4.426)
N8: at (-2.287, -0.842, -2.943); force (-6.413, 15.071, 12.849)
O9: at (-3.443, -0.384, -2.822); force (-0.103, -1.023, -0.693)
O10: at (-1.854, -1.539, -3.594); force (6.776, -13.087, -11.939)
C11: at (-0.201, -0.608, -1.835); force (13.211, -2.326, 0.412)
C12: at (0.946, 0.144, -1.108); force (-8.625, 0.634, 0.030)
N13: at (1.675, -0.333, 2.349); force (11.730, 14.777, -0.464)
C14: at (0.799, -0.985, 2.289); force (-13.668, -13.072, -2.656)
N15: at (1.249, -2.489, 2.230); force (-4.587, -4.266, 2.070)
O16: at (0.101, -3.464, 2.327); force (4.523, 3.964, -0.741)
O17: at (2.395, -2.772, 2.392); force (-0.392, -0.165, -0.507)
H18: at (1.268, 2.771, 0.725); force (-0.188, 3.376, 0.314)
H19: at (2.468, 1.456, 0.497); force (-2.309, 0.571, -0.188)
H20: at (-1.241, 2.148, 0.418); force (-0.198, -1.257, -1.132)
H21: at (-2.823, 1.203, -1.314); force (-7.098, 1.871, -0.778)
H22: at (0.359, -1.362, -2.484); force (-2.239, 0.606, 0.600)
H23: at (1.792, -0.287, -1.336); force (4.950, -1.259, -0.210)
H24: at (-0.280, -1.009, 2.009); force (0.685, 0.314, 0.612)

C[S@@](=O)CC=C=CC1CC1

Energy above the relaxed shape: 0.167 eV

C1: at (-1.397, 1.296, 1.946); force (-0.012, -0.009, 0.019)
S2: at (-1.872, -0.098, 2.972); force (0.006, -0.003, 0.005)
O3: at (-3.220, -0.520, 2.522); force (-0.002, 0.001, -0.006)
C4: at (-0.688, -1.302, 2.281); force (0.004, -0.018, 0.014)
C5: at (-0.920, -1.561, 0.827); force (-0.035, -0.014, 0.018)
C6: at (-0.052, -1.239, -0.099); force (0.018, 0.008, -0.030)
C7: at (0.823, -0.898, -1.012); force (-0.021, 0.010, 0.007)
C8: at (0.853, 0.422, -1.678); force (-0.047, 0.033, -0.021)
C9: at (2.188, 1.020, -2.045); force (-0.035, 0.065, -0.047)
C10: at (1.284, 0.496, -3.120); force (-1.203, 1.765, -1.482)
H11: at (-0.363, 1.565, 2.157); force (0.007, 0.004, 0.002)
H12: at (-2.061, 2.113, 2.215); force (0.001, 0.003, 0.003)
H13: at (-1.527, 1.026, 0.901); force (-0.002, -0.001, -0.023)
H14: at (-0.859, -2.199, 2.878); force (0.002, 0.019, -0.015)
H15: at (0.314, -0.925, 2.481); force (0.001, 0.003, 0.002)
H16: at (-1.871, -2.004, 0.556); force (0.018, 0.006, 0.004)
H17: at (1.578, -1.618, -1.313); force (0.009, -0.016, -0.001)
H18: at (0.082, 1.112, -1.366); force (0.010, -0.006, 0.001)
H19: at (3.068, 0.444, -1.802); force (0.018, -0.015, -0.009)
H20: at (2.300, 2.089, -1.949); force (0.005, -0.015, 0.008)
H21: at (1.556, -0.433, -3.598); force (-0.037, 0.037, -0.074)
H22: at (0.732, 1.279, -3.820); force (1.296, -1.858, 1.625)

CC(=O)C[C@@H](N)CCCO

Energy above the relaxed shape: 3.444 eV

C1: at (2.106, 3.109, -0.641); force (3.717, 5.457, 1.822)
C2: at (0.972, 2.348, -0.569); force (-3.688, -6.023, -1.220)
O3: at (-0.158, 2.641, -0.878); force (-0.052, 0.937, 0.364)
C4: at (1.250, 0.666, -0.240); force (-7.669, 9.533, 11.432)
C5: at (-0.076, 0.021, -0.098); force (-0.178, -2.504, 1.208)
N6: at (-0.764, -0.196, -1.360); force (-1.695, 2.753, 0.349)
C7: at (0.251, -1.412, 0.478); force (0.809, 2.795, 3.073)
C8: at (-0.841, -2.363, 0.627); force (-1.059, -2.520, -2.517)
C9: at (-2.065, -1.866, 1.289); force (0.775, 0.198, 2.422)
O10: at (-2.875, -1.164, 0.464); force (-1.236, 1.316, -1.510)
H11: at (1.968, 4.171, -1.032); force (-0.122, -1.451, 0.349)
H12: at (2.485, 3.266, 0.433); force (-0.387, -0.251, -1.307)
H13: at (2.937, 2.679, -1.145); force (0.472, -0.697, -0.493)
H14: at (1.816, 0.992, 0.767); force (-1.142, -1.810, -1.632)
H15: at (1.854, 0.468, -0.846); force (8.728, -3.974, -9.205)
H16: at (-0.822, 0.537, 0.597); force (1.380, -0.361, -0.924)
H17: at (-0.243, -0.691, -2.013); force (1.275, -1.334, -1.072)
H18: at (-0.898, 0.743, -1.794); force (-0.133, -0.979, 0.504)
H19: at (0.841, -1.292, 1.484); force (-1.451, 0.200, -1.283)
H20: at (1.026, -1.818, -0.057); force (1.734, -1.037, -2.011)
H21: at (-1.097, -2.837, -0.431); force (0.177, 0.997, 1.966)
H22: at (-0.532, -3.214, 1.198); force (0.604, -0.591, 0.374)
H23: at (-1.678, -1.192, 2.163); force (-0.819, -1.093, -0.898)
H24: at (-2.637, -2.719, 1.696); force (0.203, 0.462, 0.101)
H25: at (-2.351, -0.857, -0.298); force (-0.246, -0.025, 0.109)

[O-]/[O+]=C\CF

Energy above the relaxed shape: 0.273 eV

O1: at (-0.102, 0.771, 1.858); force (0.151, 0.015, 0.000)
O2: at (-0.462, 1.373, 0.687); force (-0.236, -0.182, 0.088)
C3: at (-0.296, 0.661, -0.341); force (0.218, 0.965, -0.652)
C4: at (0.317, -0.640, -0.263); force (-2.785, -2.456, 2.620)
F5: at (0.351, -1.271, -1.448); force (0.428, -0.022, -1.138)
H6: at (-0.576, 1.116, -1.280); force (-0.131, 0.078, 0.033)
H7: at (1.232, -0.654, 0.280); force (1.018, 0.189, 0.156)
H8: at (-0.400, -1.296, 0.443); force (1.335, 1.412, -1.108)